Molecules relaxed and distorted: calculated positions (nm); atoms in the order of the SMILES, hydrogens last

CC[C@@H](CN)C[C@H]1CO1:

149.4 kJ/mol higher:
| atom | x (nm) | y (nm) | z (nm) |
| --- | --- | --- | --- |
| C1 | -0.2752 | -0.0516 | 0.0341 |
| C2 | -0.1568 | -0.0712 | -0.0551 |
| C3 | -0.0241 | -0.0982 | 0.0003 |
| C4 | 0.0833 | -0.1241 | -0.1047 |
| N5 | 0.2080 | -0.1472 | -0.0450 |
| C6 | 0.0199 | 0.0230 | 0.0995 |
| C7 | 0.0497 | 0.1512 | 0.0262 |
| C8 | 0.1387 | 0.2481 | 0.0799 |
| O9 | 0.1698 | 0.1671 | -0.0296 |
| H10 | -0.2655 | 0.0485 | 0.0905 |
| H11 | -0.2670 | -0.1248 | 0.1099 |
| H12 | -0.3669 | -0.0424 | -0.0188 |
| H13 | -0.1804 | -0.1498 | -0.1234 |
| H14 | -0.1579 | 0.0259 | -0.1240 |
| H15 | -0.0283 | -0.1741 | 0.0640 |
| H16 | 0.0521 | -0.2099 | -0.1602 |
| H17 | 0.0842 | -0.0345 | -0.1742 |
| H18 | 0.2755 | -0.1855 | -0.1180 |
| H19 | 0.2552 | -0.0515 | -0.0314 |
| H20 | -0.0559 | 0.0458 | 0.1759 |
| H21 | 0.1132 | -0.0094 | 0.1404 |
| H22 | -0.0246 | 0.1883 | -0.0369 |
| H23 | 0.2051 | 0.2286 | 0.1755 |
| H24 | 0.1345 | 0.3552 | 0.0583 |

Relaxed:
| atom | x (nm) | y (nm) | z (nm) |
| --- | --- | --- | --- |
| C1 | -0.2726 | -0.0478 | 0.0344 |
| C2 | -0.1578 | -0.0669 | -0.0639 |
| C3 | -0.0218 | -0.0909 | 0.0016 |
| C4 | 0.0830 | -0.1181 | -0.1061 |
| N5 | 0.2151 | -0.1417 | -0.0482 |
| C6 | 0.0213 | 0.0224 | 0.0952 |
| C7 | 0.0486 | 0.1528 | 0.0262 |
| C8 | 0.1453 | 0.2481 | 0.0802 |
| O9 | 0.1790 | 0.1672 | -0.0330 |
| H10 | -0.2629 | 0.0453 | 0.0904 |
| H11 | -0.2762 | -0.1295 | 0.1065 |
| H12 | -0.3682 | -0.0447 | -0.0176 |
| H13 | -0.1798 | -0.1524 | -0.1283 |
| H14 | -0.1518 | 0.0197 | -0.1305 |
| H15 | -0.0291 | -0.1810 | 0.0633 |
| H16 | 0.0529 | -0.2075 | -0.1609 |
| H17 | 0.0824 | -0.0350 | -0.1777 |
| H18 | 0.2743 | -0.1884 | -0.1156 |
| H19 | 0.2588 | -0.0525 | -0.0289 |
| H20 | -0.0554 | 0.0387 | 0.1711 |
| H21 | 0.1120 | -0.0077 | 0.1479 |
| H22 | -0.0304 | 0.1932 | -0.0363 |
| H23 | 0.1981 | 0.2227 | 0.1714 |
| H24 | 0.1350 | 0.3536 | 0.0589 |

O=[N+]([O-])c1ccc([C@@H]2O[C@H]2CCO)cc1:

Relaxed:
| atom | x (nm) | y (nm) | z (nm) |
| --- | --- | --- | --- |
| O1 | -0.4397 | 0.0245 | 0.3232 |
| N2 | -0.3428 | -0.0468 | 0.3442 |
| O3 | -0.3354 | -0.1302 | 0.4333 |
| C4 | -0.2266 | -0.0316 | 0.2556 |
| C5 | -0.2334 | 0.0600 | 0.1519 |
| C6 | -0.1237 | 0.0736 | 0.0680 |
| C7 | -0.0095 | -0.0035 | 0.0886 |
| C8 | 0.1068 | 0.0079 | -0.0026 |
| O9 | 0.1120 | 0.1253 | -0.0844 |
| C10 | 0.0912 | -0.0021 | -0.1484 |
| C11 | 0.2010 | -0.0484 | -0.2395 |
| C12 | 0.2179 | 0.0459 | -0.3579 |
| O13 | 0.2764 | 0.1689 | -0.3202 |
| C14 | -0.0050 | -0.0938 | 0.1949 |
| C15 | -0.1141 | -0.1089 | 0.2792 |
| H16 | -0.3229 | 0.1188 | 0.1383 |
| H17 | -0.1252 | 0.1454 | -0.0127 |
| H18 | 0.2026 | -0.0211 | 0.0390 |
| H19 | -0.0103 | -0.0139 | -0.1853 |
| H20 | 0.1764 | -0.1486 | -0.2754 |
| H21 | 0.2952 | -0.0539 | -0.1851 |
| H22 | 0.2847 | 0.0016 | -0.4315 |
| H23 | 0.1209 | 0.0620 | -0.4065 |
| H24 | 0.2323 | 0.1993 | -0.2404 |
| H25 | 0.0842 | -0.1525 | 0.2119 |
| H26 | -0.1132 | -0.1782 | 0.3618 |

33.8 kJ/mol higher:
| atom | x (nm) | y (nm) | z (nm) |
| --- | --- | --- | --- |
| O1 | -0.4390 | 0.0244 | 0.3243 |
| N2 | -0.3447 | -0.0476 | 0.3441 |
| O3 | -0.3365 | -0.1327 | 0.4331 |
| C4 | -0.2262 | -0.0320 | 0.2566 |
| C5 | -0.2355 | 0.0598 | 0.1530 |
| C6 | -0.1247 | 0.0719 | 0.0663 |
| C7 | -0.0101 | -0.0039 | 0.0852 |
| C8 | 0.1077 | 0.0087 | -0.0020 |
| O9 | 0.1128 | 0.1315 | -0.0841 |
| C10 | 0.0919 | -0.0002 | -0.1506 |
| C11 | 0.1977 | -0.0452 | -0.2376 |
| C12 | 0.2182 | 0.0434 | -0.3570 |
| O13 | 0.2761 | 0.1671 | -0.3209 |
| C14 | -0.0037 | -0.0948 | 0.1962 |
| C15 | -0.1169 | -0.1089 | 0.2788 |
| H16 | -0.3238 | 0.1176 | 0.1363 |
| H17 | -0.1249 | 0.1446 | -0.0123 |
| H18 | 0.2024 | -0.0194 | 0.0381 |
| H19 | -0.0106 | -0.0157 | -0.1856 |
| H20 | 0.1775 | -0.1492 | -0.2766 |
| H21 | 0.2936 | -0.0546 | -0.1841 |
| H22 | 0.2858 | 0.0023 | -0.4320 |
| H23 | 0.1227 | 0.0606 | -0.4103 |
| H24 | 0.2284 | 0.2023 | -0.2401 |
| H25 | 0.0846 | -0.1546 | 0.2125 |
| H26 | -0.1149 | -0.1789 | 0.3622 |